# Vibrations, calculated (gas phase, harmonic)

## O=C(CBr)Nc1cccc(Br)c1, C8H7Br2NO

Harmonic vibrations (cm^-1): 22, 46, 63, 76, 158, 167, 210, 253, 303, 359, 400, 442, 471, 539, 581, 632, 655, 694, 702, 733, 798, 871, 889, 894, 924, 989, 1001, 1012, 1096, 1124, 1181, 1187, 1247, 1252, 1260, 1336, 1340, 1442, 1452, 1518, 1585, 1638, 1644, 1746, 3119, 3187, 3189, 3197, 3220, 3259, 3584
Zero-point energy: 3.700 eV
Entropy at 298.15 K (vibrations below 60 cm^-1 counted as 60): 468.9 J/(mol K)
Rotational constants (GHz): 0.865, 0.182, 0.151

## Nc1onc(C(=O)O/C=N/O)c1/C=N/O, C6H6N4O5

Harmonic vibrations (cm^-1): 23, 58, 67, 71, 123, 136, 139, 158, 209, 260, 321, 330, 349, 351, 364, 385, 386, 404, 411, 468, 524, 544, 621, 633, 731, 757, 796, 831, 858, 929, 942, 978, 987, 1017, 1058, 1078, 1166, 1253, 1276, 1282, 1309, 1402, 1429, 1449, 1502, 1552, 1604, 1665, 1692, 1715, 1797, 3174, 3213, 3554, 3706, 3846, 3850
Zero-point energy: 3.827 eV
Entropy at 298.15 K (vibrations below 60 cm^-1 counted as 60): 509.0 J/(mol K)
Rotational constants (GHz): 1.208, 0.277, 0.226